Computed geometry and vibrations (isolated molecules, Å, at the energy minimum)

**COCNc1cccc(N(C)C)c1, C10H16N2O**

Harmonic vibrations (cm^-1): 42, 52, 64, 109, 131, 160, 180, 183, 207, 255, 283, 302, 347, 384, 414, 455, 464, 479, 551, 559, 640, 678, 699, 717, 768, 843, 855, 892, 941, 971, 994, 1013, 1082, 1086, 1110, 1131, 1136, 1156, 1166, 1185, 1190, 1199, 1230, 1271, 1282, 1326, 1356, 1365, 1382, 1423, 1449, 1466, 1479, 1491, 1495, 1496, 1500, 1507, 1511, 1522, 1526, 1538, 1560, 1639, 1660, 2981, 2987, 3000, 3010, 3076, 3080, 3090, 3092, 3132, 3141, 3147, 3172, 3191, 3232, 3239, 3642
Zero-point energy: 6.866 eV
Entropy at 298.15 K (vibrations below 60 cm^-1 counted as 60): 486.1 J/(mol K)
Rotational constants (GHz): 1.192, 0.512, 0.380

29
C10H16N2O
C 0.0029 2.7069 2.8198
O 0.2059 2.7029 1.4217
C -1.0014 2.6174 0.7011
N -1.7260 1.4037 0.9346
C -1.4117 0.2308 0.2482
C -2.3797 -0.7665 0.1074
C -2.0420 -1.9394 -0.5472
C -0.7730 -2.1416 -1.0750
C 0.2023 -1.1393 -0.9524
N 1.4692 -1.2956 -1.5061
C 1.8888 -2.6410 -1.8388
C 2.5220 -0.4251 -1.0239
C -0.1295 0.0387 -0.2631
H 0.9789 2.8204 3.2814
H -0.6354 3.5456 3.1170
H -0.4561 1.7766 3.1555
H -1.6577 3.4494 0.9749
H -0.7046 2.7124 -0.3445
H -2.7019 1.5174 1.1400
H -3.3736 -0.6219 0.5099
H -2.7829 -2.7202 -0.6517
H -0.5546 -3.0726 -1.5716
H 1.8981 -3.3086 -0.9686
H 2.8912 -2.5992 -2.2562
H 1.2358 -3.0718 -2.5944
H 2.6845 -0.5163 0.0568
H 2.2944 0.6151 -1.2478
H 3.4447 -0.6788 -1.5384
H 0.6115 0.8010 -0.0886

**COc1cccc(NCC(=O)O)c1, C9H11NO3**

Harmonic vibrations (cm^-1): 45, 53, 80, 94, 140, 206, 216, 246, 264, 282, 350, 426, 459, 481, 534, 559, 566, 603, 631, 653, 664, 699, 766, 769, 847, 852, 907, 974, 976, 1009, 1034, 1093, 1110, 1159, 1182, 1183, 1197, 1213, 1244, 1252, 1290, 1327, 1335, 1377, 1422, 1474, 1495, 1503, 1506, 1515, 1522, 1556, 1640, 1668, 1824, 2982, 3023, 3061, 3091, 3156, 3179, 3196, 3208, 3231, 3598, 3774
Zero-point energy: 5.267 eV
Entropy at 298.15 K (vibrations below 60 cm^-1 counted as 60): 462.1 J/(mol K)
Rotational constants (GHz): 1.839, 0.346, 0.293

24
C9H11NO3
C -0.7729 3.7063 1.5801
O -0.6914 2.2953 1.5593
C -0.1415 1.7292 0.4507
C 0.3207 2.4446 -0.6457
C 0.8647 1.7319 -1.7182
C 0.9508 0.3553 -1.7043
C 0.4807 -0.3613 -0.5906
N 0.6104 -1.7407 -0.5721
C -0.1478 -2.5255 0.3568
C -0.1475 -3.9625 -0.0869
O 0.2436 -4.3577 -1.1531
O -0.6679 -4.7658 0.8550
C -0.0675 0.3339 0.4816
H -1.2226 3.9661 2.5326
H 0.2172 4.1593 1.5090
H -1.3998 4.0781 0.7681
H 0.2691 3.5204 -0.6843
H 1.2272 2.2760 -2.5791
H 1.3813 -0.1791 -2.5403
H 0.7203 -2.1843 -1.4700
H 0.2663 -2.4773 1.3659
H -1.1977 -2.2115 0.4317
H -0.6597 -5.6600 0.4912
H -0.4360 -0.1708 1.3624

**COc1cccc(NCC(N)=O)c1, C9H12N2O2**

Harmonic vibrations (cm^-1): 40, 52, 68, 99, 166, 189, 219, 283, 306, 318, 357, 380, 456, 462, 500, 520, 535, 560, 573, 629, 676, 686, 702, 737, 782, 844, 867, 874, 949, 980, 1010, 1040, 1080, 1096, 1103, 1129, 1176, 1179, 1214, 1245, 1265, 1311, 1336, 1356, 1365, 1386, 1458, 1479, 1491, 1508, 1511, 1521, 1549, 1601, 1652, 1657, 1772, 3025, 3041, 3095, 3107, 3160, 3177, 3196, 3217, 3230, 3592, 3610, 3733
Zero-point energy: 5.609 eV
Entropy at 298.15 K (vibrations below 60 cm^-1 counted as 60): 461.8 J/(mol K)
Rotational constants (GHz): 1.118, 0.591, 0.423

25
C9H12N2O2
C -2.5867 1.5623 0.7449
O -2.4003 1.4810 -0.6564
C -1.3571 0.7354 -1.1016
C -1.2048 0.6646 -2.4850
C -0.1615 -0.0823 -3.0086
C 0.7304 -0.7522 -2.1807
C 0.5742 -0.6780 -0.7974
N 1.5051 -1.3148 0.0359
C 1.1478 -1.5803 1.4124
C 1.3403 -0.3832 2.3370
N 2.2565 0.5157 1.9152
O 0.7301 -0.2971 3.3859
C -0.4772 0.0669 -0.2525
H -2.7751 0.5782 1.1762
H -3.4554 2.1946 0.8919
H -1.7217 2.0119 1.2348
H -1.9033 1.1901 -3.1182
H -0.0401 -0.1471 -4.0807
H 1.5431 -1.3297 -2.6006
H 1.9630 -2.0862 -0.4190
H 1.7970 -2.3693 1.7907
H 0.1140 -1.9106 1.5355
H 2.6050 0.4480 0.9759
H 2.3816 1.3558 2.4485
H -0.6050 0.1264 0.8161

**COc1cccc(NCC=O)c1, C9H11NO2**

Harmonic vibrations (cm^-1): 46, 82, 92, 110, 204, 213, 230, 248, 272, 282, 397, 460, 468, 494, 562, 603, 631, 698, 700, 750, 768, 799, 847, 851, 922, 974, 979, 1009, 1092, 1095, 1110, 1177, 1183, 1192, 1213, 1244, 1252, 1289, 1332, 1370, 1379, 1413, 1469, 1485, 1498, 1505, 1513, 1522, 1556, 1640, 1668, 1784, 2951, 2966, 3015, 3023, 3091, 3156, 3179, 3196, 3208, 3231, 3598
Zero-point energy: 5.101 eV
Entropy at 298.15 K (vibrations below 60 cm^-1 counted as 60): 442.2 J/(mol K)
Rotational constants (GHz): 2.256, 0.437, 0.369

23
C9H11NO2
C -0.9436 -3.5958 1.1801
O -1.1762 -2.2168 0.9738
C -0.1420 -1.4878 0.4731
C 1.1001 -2.0146 0.1448
C 2.0734 -1.1465 -0.3587
C 1.8260 0.1996 -0.5298
C 0.5662 0.7248 -0.1951
N 0.3408 2.0831 -0.3331
C -0.9841 2.6159 -0.3367
C -0.9943 4.0057 -0.9058
O -0.0264 4.5328 -1.3966
C -0.4131 -0.1277 0.3033
H -0.1283 -3.7564 1.8873
H -1.8641 -3.9959 1.5917
H -0.7132 -4.1028 0.2417
H 1.3236 -3.0616 0.2686
H 3.0444 -1.5434 -0.6202
H 2.5932 0.8569 -0.9159
H 0.9778 2.5871 -0.9289
H -1.6896 2.0220 -0.9385
H -1.4137 2.6650 0.6704
H -1.9651 4.5254 -0.8612
H -1.3920 0.2308 0.5856

**COc1cccc(NCCO)c1, C9H13NO2**

Harmonic vibrations (cm^-1): 51, 64, 91, 115, 172, 211, 233, 278, 284, 316, 394, 426, 458, 467, 516, 527, 577, 628, 645, 700, 741, 771, 852, 857, 880, 896, 960, 974, 1008, 1073, 1091, 1110, 1122, 1148, 1184, 1186, 1208, 1216, 1246, 1286, 1302, 1333, 1376, 1388, 1394, 1434, 1465, 1485, 1493, 1506, 1513, 1516, 1523, 1548, 1642, 1667, 3015, 3024, 3029, 3092, 3098, 3109, 3157, 3175, 3196, 3222, 3233, 3625, 3794
Zero-point energy: 5.785 eV
Entropy at 298.15 K (vibrations below 60 cm^-1 counted as 60): 448.4 J/(mol K)
Rotational constants (GHz): 1.638, 0.507, 0.416

25
C9H13NO2
C -1.0739 2.3746 -2.9577
O -1.2393 1.4675 -1.8858
C -0.1296 1.1740 -1.1563
C 1.1265 1.7173 -1.3913
C 2.1797 1.3286 -0.5598
C 1.9944 0.4265 0.4672
C 0.7210 -0.1197 0.6989
N 0.5705 -1.0548 1.7233
C -0.7459 -1.4141 2.2242
C -1.3101 -2.5984 1.4558
O -0.4413 -3.7097 1.5381
C -0.3364 0.2618 -0.1177
H -2.0518 2.4786 -3.4156
H -0.7319 3.3476 -2.6018
H -0.3660 1.9887 -3.6927
H 1.3006 2.4224 -2.1873
H 3.1627 1.7456 -0.7285
H 2.8250 0.1304 1.0942
H 1.2671 -0.9527 2.4401
H -0.6325 -1.7091 3.2662
H -1.4370 -0.5661 2.1845
H -1.4852 -2.3258 0.4116
H -2.2598 -2.9038 1.8915
H 0.4268 -3.3812 1.2843
H -1.3335 -0.1282 0.0145

**COc1cccc(NCN(C)C)c1, C10H16N2O**

Harmonic vibrations (cm^-1): 42, 58, 69, 97, 161, 192, 218, 250, 254, 283, 307, 311, 348, 394, 430, 457, 462, 490, 545, 560, 631, 678, 703, 732, 781, 861, 864, 869, 953, 976, 1010, 1036, 1069, 1078, 1086, 1098, 1123, 1145, 1174, 1182, 1195, 1211, 1246, 1248, 1297, 1315, 1332, 1346, 1360, 1422, 1437, 1459, 1474, 1490, 1492, 1498, 1504, 1505, 1510, 1514, 1521, 1525, 1551, 1652, 1656, 2931, 2932, 2939, 3012, 3019, 3073, 3085, 3088, 3123, 3144, 3153, 3173, 3193, 3215, 3233, 3625
Zero-point energy: 6.861 eV
Entropy at 298.15 K (vibrations below 60 cm^-1 counted as 60): 475.9 J/(mol K)
Rotational constants (GHz): 1.150, 0.525, 0.387

29
C10H16N2O
C 3.1064 -0.9526 -0.7035
O 2.4884 -1.1001 -1.9658
C 1.1569 -0.8282 -2.0368
C 0.5734 -0.9782 -3.2942
C -0.7767 -0.7045 -3.4414
C -1.5507 -0.2940 -2.3622
C -0.9609 -0.1491 -1.1068
N -1.7267 0.2902 -0.0257
C -1.3651 -0.0762 1.3188
N -0.3500 0.8008 1.8779
C 0.0684 0.2957 3.1713
C -0.8334 2.1644 1.9923
C 0.4040 -0.4138 -0.9429
H 2.6700 -1.6316 0.0318
H 3.0232 0.0724 -0.3382
H 4.1519 -1.2019 -0.8519
H 1.1842 -1.3002 -4.1239
H -1.2387 -0.8197 -4.4119
H -2.6059 -0.0907 -2.4900
H -2.7153 0.2535 -0.2019
H -2.2860 -0.0469 1.9233
H -0.9651 -1.0957 1.3597
H -0.7558 0.2769 3.9024
H 0.4560 -0.7171 3.0660
H 0.8595 0.9280 3.5696
H -1.6808 2.2436 2.6925
H -0.0284 2.8023 2.3525
H -1.1538 2.5170 1.0158
H 0.8509 -0.2443 0.0231